Electron affinities of radicals (calculated, gas phase, 298.15 K, from a machine-learned potential, ±0.02 eV):

radical	anion	electron affinity (eV)
O=S(=O)([CH]Br)NCCO	O=S(=O)([CH-]Br)NCCO	2.626
O=S(=O)(CBr)[N]CCO	O=S(=O)(CBr)[N-]CCO	3.594